Calculated positions (Å), a relaxed molecule. Atoms in the order of the SMILES, hydrogens last

## CC(=O)/C=C/CC(=O)O

C4=C5 E: C2 and C6 on opposite sides

| atom | x (Å) | y (Å) | z (Å) |
| --- | --- | --- | --- |
| C1 | -2.32 | -1.41 | 0.70 |
| C2 | -2.17 | -0.69 | -0.62 |
| O3 | -3.10 | -0.58 | -1.39 |
| C4 | -0.86 | -0.09 | -0.97 |
| C5 | 0.23 | -0.16 | -0.20 |
| C6 | 1.54 | 0.44 | -0.56 |
| C7 | 2.14 | 1.23 | 0.57 |
| O8 | 1.73 | 1.27 | 1.70 |
| O9 | 3.24 | 1.90 | 0.17 |
| H10 | -3.34 | -1.77 | 0.79 |
| H11 | -2.09 | -0.74 | 1.53 |
| H12 | -1.63 | -2.26 | 0.75 |
| H13 | -0.85 | 0.43 | -1.92 |
| H14 | 0.19 | -0.68 | 0.75 |
| H15 | 2.27 | -0.34 | -0.81 |
| H16 | 1.46 | 1.08 | -1.44 |
| H17 | 3.57 | 2.37 | 0.94 |